## Reaction thermochemistry, calculated (gas phase, 298.15 K, from a machine-learned potential, ±0.03 eV)

{"reaction": "C#CC(C)O[N+](=O)[O-] + methane, C ⇌ C#CCO[N+](=O)[O-] + ethane, CC", "type": "exchange of groups with methane", "delta_h_ev": 0.291, "delta_g_ev": 0.250}
{"reaction": "C#CC(C)O[N+](=O)[O-] + chlorine, ClCl ⇌ C#CC(CCl)O[N+](=O)[O-] + hydrogen chloride, Cl", "type": "chlorination of a saturated carbon", "delta_h_ev": -1.087, "delta_g_ev": -1.074}